Calculated bonds broken and formed (gas phase, 298.15 K, bond dissociation enthalpies in kJ/mol, machine-learned potential, ±2 kJ/mol)

CCc1cncc(O)c1 + bromine, BrBr → Oc1cncc(Br)c1 + bromoethane, CCBr: ΔH -15 kJ/mol
  broken: C-C in CCc1cncc(O)c1 430, Br-Br in bromine, BrBr 192
  formed: C-Br in Oc1cncc(Br)c1 341, C-Br in bromoethane, CCBr 296